## Geometry and vibrations (calculated, isolated molecules, Å, at the energy minimum)

### CP(C)c1ccc(C(=O)N[C@]2(O)CC[C@@H]3SC[C@H]32)c(C#N)n1, C15H18N3O2PS

Vibrational wavenumbers, cm⁻¹: 12, 21, 22, 55, 60, 79, 103, 126, 133, 155, 168, 170, 184, 198, 221, 227, 236, 258, 276, 308, 349, 359, 365, 377, 393, 409, 439, 469, 474, 488, 514, 545, 564, 599, 638, 645, 647, 659, 690, 706, 738, 742, 768, 802, 805, 832, 835, 862, 874, 889, 903, 917, 927, 943, 972, 982, 990, 1022, 1026, 1064, 1086, 1112, 1122, 1147, 1159, 1171, 1183, 1191, 1208, 1216, 1235, 1266, 1286, 1295, 1304, 1318, 1320, 1334, 1336, 1371, 1382, 1395, 1412, 1460, 1463, 1470, 1477, 1478, 1479, 1486, 1512, 1565, 1572, 1622, 1694, 2278, 3031, 3034, 3041, 3062, 3067, 3074, 3086, 3122, 3125, 3130, 3133, 3138, 3148, 3167, 3190, 3220, 3623, 3734
Zero-point energy: 196.9 kcal/mol
Entropy at 298.15 K (vibrations below 60 cm^-1 counted as 60): 644.4 J/(mol K)
Rotational constants (GHz): 0.616, 0.099, 0.093

40
CP(C)c1ccc(C(=O)N[C@]2(O)CC[C@@H]3SC[C@H]32)c(C#N)n1 C15H18N3O2PS
C -4.643 3.757 0.796
P -3.902 3.757 -0.889
C -5.008 2.570 -1.729
C -2.458 2.679 -0.553
C -1.477 3.087 0.363
C -0.375 2.289 0.577
C -0.227 1.093 -0.133
C 1.013 0.298 0.186
O 1.748 0.685 1.092
N 1.296 -0.811 -0.517
C 2.508 -1.563 -0.213
O 3.644 -0.752 -0.375
C 2.645 -2.790 -1.169
C 3.009 -4.050 -0.311
C 3.491 -3.360 0.944
S 3.419 -3.705 2.757
C 2.911 -1.923 2.559
C 2.470 -2.270 1.137
C -1.247 0.786 -1.038
C -1.224 -0.408 -1.849
N -1.159 -1.371 -2.489
N -2.334 1.545 -1.245
H -5.595 4.285 0.750
H -4.000 4.293 1.490
H -4.812 2.746 1.166
H -4.634 2.363 -2.728
H -5.091 1.632 -1.183
H -5.990 3.035 -1.815
H -1.587 4.023 0.893
H 0.398 2.555 1.283
H 0.751 -1.079 -1.318
H 3.534 -0.028 0.256
H 1.724 -2.952 -1.728
H 3.435 -2.556 -1.879
H 2.120 -4.647 -0.109
H 3.747 -4.675 -0.807
H 4.469 -2.911 0.765
H 2.149 -1.583 3.252
H 3.790 -1.284 2.597
H 1.494 -2.758 1.214

### COC(=O)[C@H](CN)C[S@](C)=O, C6H13NO3S

Vibrational wavenumbers, cm⁻¹: 33, 54, 78, 128, 158, 160, 171, 203, 221, 235, 275, 315, 329, 352, 372, 403, 412, 559, 635, 685, 704, 760, 835, 882, 912, 954, 962, 987, 1014, 1045, 1086, 1093, 1144, 1165, 1186, 1216, 1221, 1254, 1299, 1307, 1334, 1368, 1378, 1422, 1438, 1458, 1474, 1480, 1497, 1508, 1512, 1675, 1783, 2995, 3043, 3043, 3065, 3067, 3116, 3137, 3150, 3151, 3160, 3182, 3481, 3586
Zero-point energy: 124.8 kcal/mol
Entropy at 298.15 K (vibrations below 60 cm^-1 counted as 60): 474.0 J/(mol K)
Rotational constants (GHz): 1.430, 0.641, 0.499

24
COC(=O)[C@H](CN)C[S@](C)=O C6H13NO3S
C -1.653 2.297 2.450
O -1.622 1.598 1.200
C -0.395 1.251 0.788
O 0.608 1.506 1.407
C -0.435 0.537 -0.547
C -1.538 -0.529 -0.599
N -1.511 -1.204 -1.889
C 0.950 0.008 -0.892
S 1.401 -1.442 0.098
C 3.140 -1.420 -0.339
O 0.812 -2.621 -0.600
H -2.700 2.493 2.648
H -1.220 1.682 3.235
H -1.094 3.226 2.376
H -0.690 1.292 -1.297
H -2.496 -0.028 -0.475
H -1.418 -1.214 0.248
H -0.831 -1.957 -1.849
H -2.409 -1.630 -2.071
H 0.985 -0.333 -1.927
H 1.701 0.775 -0.717
H 3.574 -2.327 0.072
H 3.231 -1.417 -1.424
H 3.610 -0.543 0.103